Bonds broken and formed, calculated (gas phase, 298.15 K, bond dissociation enthalpies in kcal/mol, machine-learned potential, ±0.5 kcal/mol)

CC(=NO)C(N)=O + hydrogen fluoride, F → NC(=O)C(CF)=NO + hydrogen, [H][H]: ΔH 26.4 kcal/mol
  broken: C-H in CC(=NO)C(N)=O 89.6, F-H in hydrogen fluoride, F 136.3
  formed: C-F in NC(=O)C(CF)=NO 95.4, H-H in hydrogen, [H][H] 104.1

CC(=O)NC1CCCC1OC(C)=O + bromine, BrBr → CC(=O)OBr + CC(=O)NC1CCCC1Br: ΔH 22.2 kcal/mol
  broken: O-C in CC(=O)NC1CCCC1OC(C)=O 89.3, Br-Br in bromine, BrBr 46.0
  formed: O-Br in CC(=O)OBr 42.5, C-Br in CC(=O)NC1CCCC1Br 70.6

CC(C)CC(C)CCN + hydrogen sulfide, S → CC(CS)CCN + propane, CCC: ΔH 4.1 kcal/mol
  broken: C-C in CC(C)CC(C)CCN 87.0, S-H in hydrogen sulfide, S 90.9
  formed: C-S in CC(CS)CCN 75.4, C-H in propane, CCC 98.4